## Conformers (calculated, isolated molecules, atoms numbered as in the SMILES, hydrogens last, from a machine-learned potential, ±0.4 kJ/mol)

### O=S(=O)(N[C@@H]1CC[C@@H]2C[C@@H]3CC[C@H]3O[C@@H]2C1)c1ccccc1

conformer: shape, energy above the lowest (kJ/mol)
1: O1-S2-N4-C5 -178°; S2-N4-C5-C6 -90°; O1-S2-C17-C18 -151°; N4 on C5 equatorial; C9 on C8 axial; O14 on C15 equatorial; C7 on C8 equatorial; C11 on C10 equatorial; C12 on C13 equatorial; C16 on C15 axial, 0.0
2: O1-S2-N4-C5 -53°; S2-N4-C5-C6 -147°; O1-S2-C17-C18 15°; N4 on C5 equatorial; C9 on C8 axial; O14 on C15 equatorial; C7 on C8 equatorial; C11 on C10 equatorial; C12 on C13 equatorial; C16 on C15 axial, 1.9
3: O1-S2-N4-C5 160°; S2-N4-C5-C6 -86°; O1-S2-C17-C18 -141°; N4 on C5 equatorial; C9 on C8 axial; O14 on C15 equatorial; C7 on C8 equatorial; C11 on C10 equatorial; C12 on C13 equatorial; C16 on C15 axial, 2.3
4: O1-S2-N4-C5 -25°; S2-N4-C5-C6 72°; O1-S2-C17-C18 178°; N4 on C5 equatorial; C9 on C8 axial; O14 on C15 equatorial; C7 on C8 equatorial; C11 on C10 equatorial; C12 on C13 equatorial; C16 on C15 axial, 5.4
5: O1-S2-N4-C5 52°; S2-N4-C5-C6 -89°; O1-S2-C17-C18 -18°, 20.6

### O=S(=O)(N[C@@H]1CC[C@@H]2C[C@H]3CC[C@@H]3O[C@H]2C1)c1ccccc1

1: O1-S2-N4-C5 19°; S2-N4-C5-C6 -177°; O1-S2-C17-C18 174°, 0.0
2: O1-S2-N4-C5 -151°; S2-N4-C5-C6 -69°; O1-S2-C17-C18 133°, 2.3
3: O1-S2-N4-C5 -167°; S2-N4-C5-C6 -73°; O1-S2-C17-C18 -150°, 2.8
4: O1-S2-N4-C5 -61°; S2-N4-C5-C6 -172°; O1-S2-C17-C18 21°, 5.9

### O=S(=O)(N[C@@H]1CC[C@@H]2C[C@@H]3CCS[C@@]23C[C@@H]1CCO)c1ccns1

1: O1-S2-N4-C5 49°; S2-N4-C5-C6 -79°; C15-C16-C17-C18 179°; C16-C17-C18-O19 -49°; C17-C18-O19-H46 -62°, 0.0
2: O1-S2-N4-C5 179°; S2-N4-C5-C6 -100°; C15-C16-C17-C18 81°; C16-C17-C18-O19 -70°; C17-C18-O19-H46 -178°, 3.9
3: O1-S2-N4-C5 174°; S2-N4-C5-C6 -147°; C15-C16-C17-C18 59°; C16-C17-C18-O19 51°; C17-C18-O19-H46 51°, 5.1
4: O1-S2-N4-C5 174°; S2-N4-C5-C6 -151°; C15-C16-C17-C18 149°; C16-C17-C18-O19 -56°; C17-C18-O19-H46 86°; hydrogen bond O19-H···O3 2.07 Å, 7.8
5: O1-S2-N4-C5 175°; S2-N4-C5-C6 -149°; C15-C16-C17-C18 163°; C16-C17-C18-O19 85°; C17-C18-O19-H46 -77°, 10.4

### O=S(=O)(N[C@@H]1CC[C@@H]2C[C@@H]3CCS[C@@]23C[C@H]1CCO)c1ccns1

1: O1-S2-N4-C5 177°; S2-N4-C5-C6 -135°; C15-C16-C17-C18 -142°; C16-C17-C18-O19 -60°; C17-C18-O19-H46 85°; hydrogen bond O19-H···O3 1.93 Å, 0.0
2: O1-S2-N4-C5 43°; S2-N4-C5-C6 -93°; C15-C16-C17-C18 -64°; C16-C17-C18-O19 71°; C17-C18-O19-H46 35°, 2.0
3: O1-S2-N4-C5 27°; S2-N4-C5-C6 -97°; C15-C16-C17-C18 -71°; C16-C17-C18-O19 -63°; C17-C18-O19-H46 -68°, 3.5
4: O1-S2-N4-C5 26°; S2-N4-C5-C6 -96°; C15-C16-C17-C18 -82°; C16-C17-C18-O19 62°; C17-C18-O19-H46 178°, 6.9
5: O1-S2-N4-C5 14°; S2-N4-C5-C6 -82°; C15-C16-C17-C18 55°; C16-C17-C18-O19 62°; C17-C18-O19-H46 -90°, 8.1